Computed reaction thermochemistry (isolated molecules, 298.15 K, ±3 kJ/mol)

reaction: reaction enthalpy (kJ/mol) | ΔG (kJ/mol) | log10 K
CC1OCCC1(C)C#N + chlorine, ClCl = CC1OCCC1(C#N)CCl + hydrogen chloride, Cl: -108.1 | -106.3 | 18.6
CC1SCC1CCO + methane, C = CCC1CSC1C + methanol, CO: 23.1 | 15.3 | -2.7
CC1SCCCC1NN + chlorine, ClCl = CC1SC(Cl)CCC1NN + hydrogen chloride, Cl: -125.0 | -122.4 | 21.4
CC=C(NN)C1CN1 + hydrogen chloride, Cl = CC(Cl)C(NN)C1CN1: -44.3 | 1.5 | -0.3
CC=CN1CC1 + water, O = CC(O)CN1CC1: -47.1 | 1.1 | -0.2
CCC(C)c1nnns1 + chlorine, ClCl = CCC(CCl)c1nnns1 + hydrogen chloride, Cl: -115.5 | -113.4 | 19.9
CCC(C)n1ncnn1 + chlorine, ClCl = CCC(C)n1nnc(Cl)n1 + hydrogen chloride, Cl: -106.5 | -104.3 | 18.3
CCC(O)C1CCC1 + hydrogen, [H][H] = CCCCC(O)CC: -135.9 | -107.1 | 18.8
CCC(O)C1CNCO1 = CCC=C1CNCO1 + water, O: 35.8 | -13.4 | 2.3
CCC1(B(O)O)CCC1 + chlorine, ClCl = OB(O)C1(CCCl)CCC1 + hydrogen chloride, Cl: -120.0 | -118.8 | 20.8
CCC1(C#N)NCC1C + chlorine, ClCl = CC(Cl)C1(C#N)NCC1C + hydrogen chloride, Cl: -128.0 | -125.0 | 21.9
CCC1(C(N)=O)CC1 + chlorine, ClCl = CC(Cl)C1(C(N)=O)CC1 + hydrogen chloride, Cl: -133.5 | -128.4 | 22.5